Acidities, calculated (gas phase, 298.15 K, machine-learned potential, ±1.9 kJ/mol)

**C=CNC(C=C)N(C)C**

ion formed: atom; deprotonation enthalpy (kJ/mol)
C=C[N-]C(C=C)N(C)C: N; 1524.8

**O=C(O)C(Cl)Cl**

O=C([O-])C(Cl)Cl: O; 1372.7
O=C(O)[C-](Cl)Cl: C; 1470.2